# Isomers, calculated (gas phase, 298.15 K)

## C9H16O2S (±0.2 kcal/mol)

isomer: enthalpy above the lowest of these (kcal/mol)
COC(=O)[C@@H]1CC[C@H](S)C[C@H]1C: 1.1
COC(=O)[C@@H]1CC[C@@H](S)C[C@@H]1C: 1.7
COC(=O)[C@@H]1CC[C@@H](S)C[C@H]1C: 0.0
COC(=O)[C@@H]1CC[C@H](S)C[C@@H]1C: 1.5

## C14H23F3N2O (±0.3 kcal/mol)

CC[C@@H]1C[C@@H]2CCCN[C@@]23CCNC[C@@]13OC(F)(F)F: 0.0
CC[C@@H]1C[C@H]2CCCN[C@]23CCNC[C@@]13OC(F)(F)F: 3.7
CC[C@@H]1C[C@@H]2CCCN[C@]23CCNC[C@]13OC(F)(F)F: 3.4
CC[C@@H]1C[C@@H]2CCCN[C@]23CCNC[C@@]13OC(F)(F)F: 30.3

## C10H16BrN3O (±0.2 kcal/mol)

C[C@@H]1[C@H](Br)Cc2c(c[nH]c2NO)[C@H]1CN: 0.0
C[C@@H]1[C@@H](Br)Cc2c(c[nH]c2NO)[C@@H]1CN: 1.4
C[C@H]1[C@H](Br)Cc2c(c[nH]c2NO)[C@@H]1CN: 1.5
C[C@@H]1[C@H](Br)Cc2c(c[nH]c2NO)[C@@H]1CN: 1.2

## C11H19NOS2 (±0.2 kcal/mol)

C[C@@]1(/C=C/[C@H]2CCNC2)S[C@H]1SCCO: 0.0
C[C@@]1(/C=C/[C@@H]2CCNC2)S[C@H]1SCCO: 1.3
C[C@@]1(/C=C/[C@@H]2CCNC2)S[C@@H]1SCCO: 0.2
C[C@@]1(/C=C/[C@H]2CCNC2)S[C@@H]1SCCO: 0.0

## C14H18N4O4 (±0.3 kcal/mol)

Cc1cnc(OC(=O)[C@@]23NCOC[C@H]2CC[C@@H]3/C=N\O)cn1: 7.2
Cc1cnc(OC(=O)[C@@]23NCOC[C@@H]2CC[C@@H]3/C=N\O)cn1: 0.0
Cc1cnc(OC(=O)[C@@]23NCOC[C@@H]2CC[C@H]3/C=N\O)cn1: 1.7
Cc1cnc(OC(=O)[C@@]23NCOC[C@@H]2CC[C@@H]3/C=N/O)cn1: 0.2

## C12H17N3O3S (±0.3 kcal/mol)

O=C(O[C@@H]1CN[C@H]2CCCCO[C@H]2C1)c1ncsn1: 0.6
O=C(O[C@@H]1CN[C@@H]2CCCCO[C@@H]2C1)c1ncsn1: 2.0
O=C(O[C@@H]1CN[C@@H]2CCCCO[C@H]2C1)c1ncsn1: 3.6
O=C(O[C@@H]1CN[C@H]2CCCCO[C@@H]2C1)c1ncsn1: 0.0

## C18H28N4S2 (±1 kcal/mol)

c1cc2c(c(NC[C@@]34CNCC[C@H]3CCSCN4)n1)CCSCC2: 0.0
CC(C)(C)CS[C@@H]1CCC[C@@](S)(NCn2nnc3ccccc32)C1: 2.6

## C7H8BrFN4O2 (±0.2 kcal/mol)

C#Cn1nnc(Br)c1[C@@](N)(F)O[C@@H](C)O: 0.0
C#Cn1nnc(Br)c1[C@@](N)(F)O[C@H](C)O: 0.4